Proton affinities of C1=C(Cc2ccccc2)CC1c1ccncc1, computed (isolated molecules, 298.15 K, ±0.03 eV)

{"ion_formed": "C1=C(Cc2ccccc2)CC1c1cc[nH+]cc1", "atom": "N", "proton_affinity_ev": 10.053}